Conformers of O=C(O)C/C=C/CC1CC1 (calculated, gas phase, atoms numbered as in the SMILES, hydrogens last, from a machine-learned potential, ±0.1 kcal/mol):

{"conformer": "1", "shape": "O1-C2-O3-H11 0°; O1-C2-C4-C5 11°; C2-C4-C5-C6 126°; C5-C6-C7-C8 118°; C6-C7-C8-C9 84°", "delta_e_kcal_per_mol": 0.00}
{"conformer": "2", "shape": "O1-C2-O3-H11 0°; O1-C2-C4-C5 10°; C2-C4-C5-C6 125°; C5-C6-C7-C8 3°; C6-C7-C8-C9 -155°", "delta_e_kcal_per_mol": 0.11}
{"conformer": "3", "shape": "O1-C2-O3-H11 0°; O1-C2-C4-C5 12°; C2-C4-C5-C6 124°; C5-C6-C7-C8 -5°; C6-C7-C8-C9 83°", "delta_e_kcal_per_mol": 0.16}
{"conformer": "4", "shape": "O1-C2-O3-H11 1°; O1-C2-C4-C5 -120°; C2-C4-C5-C6 116°; C5-C6-C7-C8 -119°; C6-C7-C8-C9 -152°", "delta_e_kcal_per_mol": 0.31}
{"conformer": "5", "shape": "O1-C2-O3-H11 0°; O1-C2-C4-C5 13°; C2-C4-C5-C6 127°; C5-C6-C7-C8 -120°; C6-C7-C8-C9 83°", "delta_e_kcal_per_mol": 0.34}